Calculated electron affinities of radicals (isolated molecules, 298.15 K, ±0.02 eV)

radical: anion, electron affinity (eV)
[NH]C(=O)CC(=O)OCC1CC1: [NH-]C(=O)CC(=O)OCC1CC1, 3.158
NC(=O)[CH]C(=O)OCC1CC1: NC(=O)[CH-]C(=O)OCC1CC1, 2.709
[NH]C(=O)CC(=O)OCC=O: [NH-]C(=O)CC(=O)OCC=O, 3.460
NC(=O)[CH]C(=O)OCC=O: NC(=O)[CH-]C(=O)OCC=O, 3.073
NC(=O)CC(=O)O[CH]C=O: NC(=O)CC(=O)O[CH-]C=O, 2.788
[NH]C(=O)CC(=O)OCCCl: [NH-]C(=O)CC(=O)OCCCl, 3.310
NC(=O)[CH]C(=O)OCCCl: NC(=O)[CH-]C(=O)OCCCl, 2.977
[NH]C(=O)CC(=O)OCCl: [NH-]C(=O)CC(=O)OCCl, 3.363
NC(=O)[CH]C(=O)OCCl: NC(=O)[CH-]C(=O)OCCl, 3.099